# Calculated conformers (isolated molecules, atoms numbered as in the SMILES, hydrogens last, machine-learned potential, ±0.004 eV)

## CC(C)(C)[C@@]1(S(N)(=O)=O)CNCCN[C@H]1F

conformer	shape	energy above the lowest (eV)
1	C1-C2-C5-S6 -41°; C2-C5-S6-N7 -168°; C5-S6-N7-H26 71°; hydrogen bond N7-H···N11 2.09 Å	0.000
2	C1-C2-C5-S6 164°; C2-C5-S6-N7 177°; C5-S6-N7-H26 -32°; hydrogen bond N7-H···N11 2.04 Å	0.124
3	C1-C2-C5-S6 44°; C2-C5-S6-N7 -76°; C5-S6-N7-H26 63°	0.145
4	C1-C2-C5-S6 -76°; C2-C5-S6-N7 -78°; C5-S6-N7-H26 99°; hydrogen bond N11-H···O9 2.16 Å	0.146
5	C1-C2-C5-S6 -77°; C2-C5-S6-N7 -176°; C5-S6-N7-H26 169°; hydrogen bond N7-H···N11 2.19 Å	0.197

## C1C[C@@H]2CNC[C@@H]2CSCS1

conformer	shape	energy above the lowest (eV)
1	differs in other angles	0.000
2	differs in other angles	0.041
3	differs in other angles	0.056
4	differs in other angles	0.181

## C#CCCC(=N)[SiH3]

conformer	shape	energy above the lowest (eV)
1	C2-C3-C4-C5 -59°; C3-C4-C5-N6 131°	0.000
2	C2-C3-C4-C5 -177°; C3-C4-C5-N6 -95°	0.001
3	C2-C3-C4-C5 66°; C3-C4-C5-N6 83°	0.004
4	C2-C3-C4-C5 -63°; C3-C4-C5-N6 102°	0.028
5	C2-C3-C4-C5 177°; C3-C4-C5-N6 101°	0.037

## C=C[C@@H](OC/C=C/COC)c1ccc(C)cc1

conformer	shape	energy above the lowest (eV)
1	C1-C2-C3-O4 3°; C2-C3-O4-C5 -144°; C3-O4-C5-C6 -68°; O4-C5-C6-C7 123°; C6-C7-C8-O9 8°	0.000
2	C1-C2-C3-O4 -133°; C2-C3-O4-C5 -166°; C3-O4-C5-C6 179°; O4-C5-C6-C7 3°; C6-C7-C8-O9 124°	0.008
3	C1-C2-C3-O4 120°; C2-C3-O4-C5 -78°; C3-O4-C5-C6 -79°; O4-C5-C6-C7 -8°; C6-C7-C8-O9 -124°	0.018
4	C1-C2-C3-O4 2°; C2-C3-O4-C5 -149°; C3-O4-C5-C6 -61°; O4-C5-C6-C7 124°; C6-C7-C8-O9 127°	0.021
5	C1-C2-C3-O4 124°; C2-C3-O4-C5 -172°; C3-O4-C5-C6 177°; O4-C5-C6-C7 125°; C6-C7-C8-O9 127°	0.042

## C[P@@](c1nnc[nH]1)[C@@H](O)B(O)O

conformer	shape	energy above the lowest (eV)
1	C1-P2-C3-N4 82°; C1-P2-C8-O9 -49°; P2-C8-O9-H19 -56°; P2-C8-B10-O11 51°; C8-B10-O11-H20 -2°; hydrogen bond O9-H···N4 1.92 Å; hydrogen bond O12-H···O9 2.09 Å	0.000
2	C1-P2-C3-N4 -16°; C1-P2-C8-O9 180°; P2-C8-O9-H19 -58°; P2-C8-B10-O11 65°; C8-B10-O11-H20 -178°; hydrogen bond O12-H···O9 2.14 Å	0.146
3	C1-P2-C3-N4 -32°; C1-P2-C8-O9 -174°; P2-C8-O9-H19 -58°; P2-C8-B10-O11 79°; C8-B10-O11-H20 2°; hydrogen bond N7-H···O9 2.27 Å	0.278
4	C1-P2-C3-N4 22°; C1-P2-C8-O9 177°; P2-C8-O9-H19 116°; P2-C8-B10-O11 77°; C8-B10-O11-H20 -171°; hydrogen bond O9-H···O12 2.10 Å	0.292

## N#Cc1cc(C2CCC2)on1

conformer	shape	energy above the lowest (eV)
1	C4-C5-C6-C7 128°	0.000
2	C4-C5-C6-C7 52°	0.036
3	C4-C5-C6-C7 100°	0.047
4	C4-C5-C6-C7 -132°	0.048
5	C4-C5-C6-C7 60°	0.065